Reaction enthalpies from bond strengths (computed, gas phase, 298.15 K, bond dissociation enthalpies in kJ/mol, ±1.8 kJ/mol)

CN(C)C=CBr + [H][H] → CNC + C=CBr; broken N-C in CN(C)C=CBr 392.6, H-H in [H][H] 435.4; formed N-H in CNC 392.6, C-H in C=CBr 460.6; ΔH 828.0 - 853.2 = -25.2 kJ/mol